**Conformers (calculated, gas phase, atoms numbered as in the SMILES, hydrogens last, from a machine-learned potential, ±0.1 kcal/mol)**

CC(=O)Nc1nnsc1S[C@@H](CCO)n1nnc(O)n1:

conformer	shape	relative energy (kcal/mol)
1	C1-C2-N4-C5 -26°; C2-N4-C5-N6 13°; S8-C9-S10-C11 -91°; C9-S10-C11-C12 176°; S10-C11-C12-C13 76°; hydrogen bond N4-H···N20 2.00 Å; hydrogen bond O19-H···O3 1.87 Å	0.00
2	C1-C2-N4-C5 5°; C2-N4-C5-N6 -43°; S8-C9-S10-C11 109°; C9-S10-C11-C12 -169°; S10-C11-C12-C13 -171°	0.16
3	C1-C2-N4-C5 171°; C2-N4-C5-N6 -128°; S8-C9-S10-C11 83°; C9-S10-C11-C12 175°; S10-C11-C12-C13 -164°; hydrogen bond O14-H···N20 2.23 Å	1.11
4	C1-C2-N4-C5 -174°; C2-N4-C5-N6 123°; S8-C9-S10-C11 -45°; C9-S10-C11-C12 -36°; S10-C11-C12-C13 -48°; hydrogen bond O14-H···O3 2.01 Å	1.13
5	C1-C2-N4-C5 -178°; C2-N4-C5-N6 138°; S8-C9-S10-C11 134°; C9-S10-C11-C12 152°; S10-C11-C12-C13 -176°	1.47

C#CC/C=C(/O)CC(=C)C:

conformer	shape	relative energy (kcal/mol)
1	C2-C3-C4-C5 101°; C4-C5-O6-H15 162°; C4-C5-C7-C8 -124°; C5-C7-C8-C9 -109°	0.00
2	C2-C3-C4-C5 107°; C4-C5-O6-H15 163°; C4-C5-C7-C8 -125°; C5-C7-C8-C9 -109°	0.04
3	C2-C3-C4-C5 108°; C4-C5-O6-H15 -165°; C4-C5-C7-C8 129°; C5-C7-C8-C9 108°	0.44
4	C2-C3-C4-C5 116°; C4-C5-O6-H15 -165°; C4-C5-C7-C8 128°; C5-C7-C8-C9 108°	0.45
5	C2-C3-C4-C5 112°; C4-C5-O6-H15 0°; C4-C5-C7-C8 84°; C5-C7-C8-C9 -124°	0.90